**Computed isomers (gas phase, 298.15 K)**

**C7H7NO3 (±2 kJ/mol)**

isomer,ΔH relative to the lowest isomer listed (kJ/mol)
CC(=O)Nc1ccc(C=O)o1,40
CC(=O)c1cocc1C(N)=O,0

**C17H29NO5S (±1.4 kJ/mol)**

isomer,ΔH relative to the lowest isomer listed (kJ/mol)
CS(=O)(=O)[C@@]1(CCO)[C@H](C=O)N[C@H]2CC[C@@H]3CCCC[C@H]3CO[C@H]21,19
CS(=O)(=O)[C@@]1(CCO)[C@H](C=O)N[C@@H]2CC[C@@H]3CCCC[C@H]3CO[C@H]21,15
CS(=O)(=O)[C@@]1(CCO)[C@@H]2OC[C@@H]3CCCC[C@@H]3CC[C@H]2N[C@@H]1C=O,5
CS(=O)(=O)[C@@]1(CCO)[C@@H]2OC[C@H]3CCCC[C@@H]3CC[C@@H]2N[C@@H]1C=O,0

**C9H13FO2 (±0.9 kJ/mol)**

isomer,ΔH relative to the lowest isomer listed (kJ/mol)
C=CO[C@@H](/C=C\CC(C)=O)CF,5
C=CO[C@@H](/C=C/CC(C)=O)CF,0